# Conformers of COC(=O)[C@]12CCC[C@@H]1COCC2, calculated (isolated molecules, atoms numbered as in the SMILES, hydrogens last, ±0.1 kcal/mol)

conformer	shape	relative energy (kcal/mol)
1	C1-O2-C3-O4 -1°; O2-C3-C5-C6 -81°; C3 on C5 axial; C6 on C5 equatorial; C8 on C9 equatorial	0.00
2	C1-O2-C3-O4 0°; O2-C3-C5-C6 86°; C3 on C5 axial; C6 on C5 equatorial; C8 on C9 equatorial	1.15